One bond to hydrogen stretched or pressed: computed positions (pm) and forces (nN, ±0.014); atoms in the order of the SMILES, hydrogens last

molecule                bond    relaxed length (pm)  length (pm)  force on H, away from its neighbour (nN)  energy above the relaxed shape (zJ)
C=C(CO/C=C/C(C)=O)SC    C6–H17  107.8                94.9         10.832                                    62
CC#C[C@H](O)CC(=O)CCCO  O5–H17  97.0                 126.0        -7.542                                    161

C=C(CO/C=C/C(C)=O)SC:

atom  x (pm)  y (pm)  z (pm)  Fx (nN)  Fy (nN)  Fz (nN)
C1    69.2    113.6   241.2   -0.014   0.044    -0.003
C2    54.1    -4.9    181.4   0.000    -0.007   -0.031
C3    144.7   -47.5   68.9    -0.046   0.016    -0.026
O4    75.5    -104.6  -41.7   -0.032   0.040    -0.050
C5    4.7     -21.7   -120.4  -0.071   -0.081   -0.104
C6    -5.6    111.8   -111.6  -4.653   -5.537   -7.529
C7    -84.9   190.6   -207.0  -0.077   -0.178   -0.133
C8    -161.2  120.2   -316.8  0.036    0.015    0.020
O9    -88.9   311.9   -196.7  0.030    -0.008   0.041
S10   -76.9   -111.7  229.6   -0.002   0.027    0.001
C11   1.7     -273.6  217.7   -0.018   -0.039   -0.001
H12   9.7     141.2   327.0   0.003    0.002    0.002
H13   140.6   185.7   203.6   -0.005   -0.019   -0.008
H14   211.4   -126.7  102.3   0.026    -0.016   0.018
H15   205.3   37.1    36.1    0.006    0.032    -0.001
H16   -45.5   -77.9   -197.7  0.006    -0.037   -0.003
H17   36.5    162.3   -43.1   4.834    5.709    7.834
H18   -94.2   60.7    -378.9  -0.006   0.009    0.005
H19   -210.2  195.1   -378.0  -0.036   0.014    -0.024
H20   -235.9  53.1    -274.3  -0.004   -0.001   -0.007
H21   -73.8   -345.4  249.0   0.012    0.013    -0.004
H22   31.0    -295.4  115.4   0.001    0.000    0.004
H23   86.9    -280.7  284.8   0.009    0.000    0.003

CC#C[C@H](O)CC(=O)CCCO:

atom  x (pm)  y (pm)  z (pm)  Fx (nN)  Fy (nN)  Fz (nN)
C1    -90.6   317.9   -157.3  -0.014   -0.057   -0.006
C2    -106.8  173.0   -150.9  0.050    0.248    -0.001
C3    -119.6  53.3    -145.6  0.024    -0.230   -0.085
C4    -129.6  -92.5   -133.5  -0.114   0.048    0.569
O5    -190.0  -131.6  -11.7   2.306    4.823    5.625
C6    8.1     -159.5  -155.1  0.130    0.077    -0.056
C7    113.0   -107.2  -59.9   -0.149   -0.021   -0.191
O8    193.7   -23.5   -94.6   0.041    0.029    0.085
C9    113.0   -162.1  81.4    0.036    -0.064   0.030
C10   152.0   -57.1   184.6   -0.059   -0.039   0.001
C11   55.7    60.3    187.1   0.527    0.139    -0.252
O12   -80.4   20.0    205.2   -0.397   -0.004   -0.085
H13   -141.5  358.5   -244.5  -0.002   0.013    0.004
H14   14.8    344.3   -163.8  0.010    0.011    -0.004
H15   -132.5  364.8   -68.5   -0.010   0.042    0.013
H16   -195.1  -130.0  -212.2  -0.031   -0.024   -0.113
H17   -151.7  -53.7   79.6    -1.987   -4.797   -5.480
H18   -5.9    -266.7  -141.0  -0.033   -0.022   0.018
H19   41.2    -139.1  -256.8  0.044    -0.022   0.010
H20   185.3   -244.2  82.3    0.014    0.016    0.020
H21   15.9    -205.9  103.5   -0.045   0.008    -0.056
H22   156.2   -103.4  283.5   0.018    0.004    0.016
H23   251.5   -18.5   162.3   -0.027   0.033    0.015
H24   57.1    112.5   91.6    -0.021   -0.015   -0.007
H25   84.0    131.3   265.1   -0.156   -0.056   -0.010
H26   -88.6   -22.4   290.9   -0.158   -0.139   -0.063